Enthalpies of homolysis, computed (gas phase, 298.15 K, machine-learned potential, ±0.5 kcal/mol):

CC(C)(C)C1CCN(F)CC1

| bond | radicals formed | enthalpy of homolysis (kcal/mol) |
| --- | --- | --- |
| C-H | [CH2]C(C)(C)C1CCN(F)CC1 + [H] (hydrogen atom) | 101.6 |
| C-H | CC(C)(C)C1[CH]CN(F)CC1 + [H] (hydrogen atom) | 99.7 |
| C-H | CC(C)(C)[C]1CCN(F)CC1 + [H] (hydrogen atom) | 97.6 |
| C-H | CC(C)(C)C1C[CH]N(F)CC1 + [H] (hydrogen atom) | 96.2 |
| C-C | [CH3] (methyl radical) + C[C](C)C1CCN(F)CC1 | 85.9 |
| C-C | C[C](C)C (tert-butyl radical) + FN1CC[CH]CC1 | 83.9 |
| F-N | CC(C)(C)C1CC[N]CC1 + [F] (fluorine atom) | 72.5 |

CNCSc1ccccc1

| bond | radicals formed | enthalpy of homolysis (kcal/mol) |
| --- | --- | --- |
| C-H | CNCSc1cc[c]cc1 + [H] (hydrogen atom) | 112.9 |
| C-H | CNCSc1c[c]ccc1 + [H] (hydrogen atom) | 112.5 |
| C-H | CNCSc1[c]cccc1 + [H] (hydrogen atom) | 111.8 |
| N-H | C[N]CSc1ccccc1 + [H] (hydrogen atom) | 96.1 |
| C-H | [CH2]NCSc1ccccc1 + [H] (hydrogen atom) | 93.4 |
| C-H | CN[CH]Sc1ccccc1 + [H] (hydrogen atom) | 89.8 |
| C-S | CNC[S] + [c]1ccccc1 (phenyl radical) | 87.4 |
| C-N | [CH3] (methyl radical) + [NH]CSc1ccccc1 | 83.3 |
| C-N | C[NH] + [CH2]Sc1ccccc1 | 77.7 |
| C-S | [CH2]NC + [S]c1ccccc1 | 62.1 |

C=CCC(C)(C)C(=O)O

| bond | radicals formed | enthalpy of homolysis (kcal/mol) |
| --- | --- | --- |
| C-H | [CH]=CCC(C)(C)C(=O)O + [H] (hydrogen atom) | 111.0 |
| O-H | C=CCC(C)(C)C([O])=O + [H] (hydrogen atom) | 108.6 |
| C-O | C=CCC(C)(C)[C]=O + [OH] (hydroxyl radical) | 108.4 |
| C-H | C=[C]CC(C)(C)C(=O)O + [H] (hydrogen atom) | 107.8 |
| C-H | [CH2]C(C)(CC=C)C(=O)O + [H] (hydrogen atom) | 102.4 |
| C-C | [CH]=C (vinyl radical) + [CH2]C(C)(C)C(=O)O | 101.0 |
| C-C | C=CC[C](C)C + O=[C]O | 89.8 |
| C-H | C=C[CH]C(C)(C)C(=O)O + [H] (hydrogen atom) | 87.3 |
| C-C | C=CC[C](C)C(=O)O + [CH3] (methyl radical) | 80.1 |
| C-C | [CH2]C=C (allyl radical) + C[C](C)C(=O)O | 64.7 |

CSC1CC(=O)OC1=O

| bond | radicals formed | enthalpy of homolysis (kcal/mol) |
| --- | --- | --- |
| C-H | [CH2]SC1CC(=O)OC1=O + [H] (hydrogen atom) | 95.6 |
| C-H | CSC1[CH]C(=O)OC1=O + [H] (hydrogen atom) | 95.2 |
| C-H | CS[C]1CC(=O)OC1=O + [H] (hydrogen atom) | 82.7 |
| C-S | [CH3] (methyl radical) + O=C1CC([S])C(=O)O1 | 77.5 |
| C-S | C[S] + O=C1[CH]CC(=O)O1 | 66.1 |

CC(=O)Nc1cc(C=O)ccn1

| bond | radicals formed | enthalpy of homolysis (kcal/mol) |
| --- | --- | --- |
| C-H | CC(=O)Nc1cc(C=O)[c]cn1 + [H] (hydrogen atom) | 116.2 |
| C-H | CC(=O)Nc1[c]c(C=O)ccn1 + [H] (hydrogen atom) | 114.5 |
| C-N | CC([NH])=O + O=Cc1c[c]ncc1 | 111.6 |
| C-H | CC(=O)Nc1cc(C=O)c[c]n1 + [H] (hydrogen atom) | 108.6 |
| N-H | CC(=O)[N]c1cc(C=O)ccn1 + [H] (hydrogen atom) | 103.2 |
| C-H | [CH2]C(=O)Nc1cc(C=O)ccn1 + [H] (hydrogen atom) | 97.9 |
| C-C | CC(=O)Nc1c[c]ccn1 + [CH]=O (formyl radical) | 97.2 |
| C-H | CC(=O)Nc1cc([C]=O)ccn1 + [H] (hydrogen atom) | 91.9 |
| C-C | [CH3] (methyl radical) + O=[C]Nc1cc(C=O)ccn1 | 89.2 |
| C-N | C[C]=O (acetyl radical) + [NH]c1cc(C=O)ccn1 | 87.9 |

CC(C)C1CCCC1P(=O)(O)O

| bond | radicals formed | enthalpy of homolysis (kcal/mol) |
| --- | --- | --- |
| O-P | CC(C)C1CCCC1[P](=O)O + [OH] (hydroxyl radical) | 120.6 |
| O-H | CC(C)C1CCCC1P([O])(=O)O + [H] (hydrogen atom) | 114.0 |
| C-H | [CH2]C(C)C1CCCC1P(=O)(O)O + [H] (hydrogen atom) | 101.8 |
| C-H | CC(C)C1[CH]CCC1P(=O)(O)O + [H] (hydrogen atom) | 98.2 |
| C-H | CC(C)C1C[CH]CC1P(=O)(O)O + [H] (hydrogen atom) | 97.7 |
| C-H | CC(C)C1CC[CH]C1P(=O)(O)O + [H] (hydrogen atom) | 97.3 |
| C-H | C[C](C)C1CCCC1P(=O)(O)O + [H] (hydrogen atom) | 96.5 |
| C-H | CC(C)[C]1CCCC1P(=O)(O)O + [H] (hydrogen atom) | 95.4 |
| C-H | CC(C)C1CCC[C]1P(=O)(O)O + [H] (hydrogen atom) | 95.1 |
| C-P | CC(C)C1[CH]CCC1 + O=[P](O)O | 89.2 |
| C-C | [CH3] (methyl radical) + C[CH]C1CCCC1P(=O)(O)O | 87.7 |
| C-C | C[CH]C (isopropyl radical) + O=P(O)(O)C1[CH]CCC1 | 84.0 |